# Computed conformers (gas phase, atoms numbered as in the SMILES, hydrogens last, ±0.1 kcal/mol)

## CP(C)[C@H]1CCC[C@@H](/C=C/C[P@](CS)c2nnn[nH]2)C1

conformer	shape	energy above the lowest (kcal/mol)
1	C1-P2-C4-C5 -80°; C7-C8-C9-C10 -130°; C9-C10-C11-P12 100°; C10-C11-P12-C13 47°; C11-P12-C13-S14 -174°; P2 on C4 equatorial; C9 on C8 equatorial	0.00
2	C1-P2-C4-C5 167°; C7-C8-C9-C10 -118°; C9-C10-C11-P12 -119°; C10-C11-P12-C13 176°; C11-P12-C13-S14 74°; P2 on C4 equatorial; C9 on C8 equatorial	1.21
3	C1-P2-C4-C5 57°; C7-C8-C9-C10 -110°; C9-C10-C11-P12 -104°; C10-C11-P12-C13 176°; C11-P12-C13-S14 -174°; P2 on C4 equatorial; C9 on C8 equatorial	1.94
4	C1-P2-C4-C5 68°; C7-C8-C9-C10 120°; C9-C10-C11-P12 109°; C10-C11-P12-C13 -71°; C11-P12-C13-S14 -44°; P2 on C4 equatorial; C9 on C8 equatorial	2.13
5	C1-P2-C4-C5 50°; C7-C8-C9-C10 114°; C9-C10-C11-P12 -114°; C10-C11-P12-C13 41°; C11-P12-C13-S14 180°; P2 on C4 equatorial; C9 on C8 equatorial	2.97

## NS(=O)(=O)[C@]1(B(O)O)NC[C@@H]2CC[C@H]2O1

conformer	shape	energy above the lowest (kcal/mol)
1	H16-N1-S2-O3 98°; N1-S2-C5-B6 56°; S2-C5-B6-O7 -138°; C5-B6-O7-H18 -176°; C5-B6-O8-H19 -8°; hydrogen bond O8-H···O4 2.02 Å; hydrogen bond N9-H···O7 2.21 Å	0.00
2	H16-N1-S2-O3 14°; N1-S2-C5-B6 -53°; S2-C5-B6-O7 -49°; C5-B6-O7-H18 11°; C5-B6-O8-H19 -5°; S2 on C5 axial; B6 on C5 equatorial; C12 on C11 equatorial; C13 on C14 equatorial; hydrogen bond O7-H···O3 2.03 Å; hydrogen bond O8-H···O15 2.14 Å	2.26
3	H16-N1-S2-O3 61°; N1-S2-C5-B6 -71°; S2-C5-B6-O7 164°; C5-B6-O7-H18 176°; C5-B6-O8-H19 -6°; hydrogen bond O8-H···O4 1.84 Å	3.21
4	H16-N1-S2-O3 -49°; N1-S2-C5-B6 -168°; S2-C5-B6-O7 -138°; C5-B6-O7-H18 -179°; C5-B6-O8-H19 -7°; hydrogen bond O8-H···O3 1.99 Å	4.93
5	H16-N1-S2-O3 -172°; N1-S2-C5-B6 -174°; S2-C5-B6-O7 122°; C5-B6-O7-H18 -8°; C5-B6-O8-H19 13°; hydrogen bond O7-H···O15 2.23 Å; hydrogen bond O8-H···O4 2.29 Å	6.92

## NS(=O)(=O)[C@]1(B(O)O)NC[C@@H]2CC[C@@H]2O1

conformer	shape	energy above the lowest (kcal/mol)
1	H16-N1-S2-O3 -35°; N1-S2-C5-B6 61°; S2-C5-B6-O7 -143°; C5-B6-O7-H18 -177°; C5-B6-O8-H19 -9°; hydrogen bond O8-H···O3 1.97 Å; hydrogen bond N9-H···O7 2.25 Å	0.00
2	H16-N1-S2-O3 43°; N1-S2-C5-B6 68°; S2-C5-B6-O7 87°; C5-B6-O7-H18 -6°; C5-B6-O8-H19 -179°	2.01
3	H16-N1-S2-O3 -179°; N1-S2-C5-B6 171°; S2-C5-B6-O7 -44°; C5-B6-O7-H18 12°; C5-B6-O8-H19 178°; hydrogen bond O7-H···O3 1.92 Å	2.61
4	H16-N1-S2-O3 -140°; N1-S2-C5-B6 -74°; S2-C5-B6-O7 -126°; C5-B6-O7-H18 179°; C5-B6-O8-H19 180°; hydrogen bond N9-H···O7 2.20 Å	9.65

## CO[C@H]1NC(=O)[C@H]1N

conformer	shape	energy above the lowest (kcal/mol)
1	C1-O2-C3-N4 171°; C5-C7-N8-H15 45°	0.00
2	C1-O2-C3-N4 76°; C5-C7-N8-H15 -67°	1.07
3	C1-O2-C3-N4 73°; C5-C7-N8-H15 -173°	1.21

## CO[C@H]1NC(=O)[C@@H]1N

conformer	shape	energy above the lowest (kcal/mol)
1	C1-O2-C3-N4 -179°; C5-C7-N8-H15 -36°	0.00
2	C1-O2-C3-N4 74°; C5-C7-N8-H15 42°	0.06
3	C1-O2-C3-N4 179°; C5-C7-N8-H15 157°	0.41
4	C1-O2-C3-N4 -58°; C5-C7-N8-H15 -35°	0.66
5	C1-O2-C3-N4 74°; C5-C7-N8-H15 -174°	1.32

## CCO[C@H]1CCCC[C@H]1C#Cc1cnc(OC(=O)[C@H]2CN2)nc1

conformer	shape	energy above the lowest (kcal/mol)
1	C1-C2-O3-C4 175°; C2-O3-C4-C5 80°; N14-C15-O16-C17 82°; C15-O16-C17-O18 4°; O16-C17-C19-C20 133°; O3 on C4 axial; C10 on C9 equatorial	0.00
2	C1-C2-O3-C4 -170°; C2-O3-C4-C5 173°; N14-C15-O16-C17 -96°; C15-O16-C17-O18 1°; O16-C17-C19-C20 -44°; O3 on C4 equatorial; C10 on C9 axial	0.64
3	C1-C2-O3-C4 -77°; C2-O3-C4-C5 124°; N14-C15-O16-C17 79°; C15-O16-C17-O18 5°; O16-C17-C19-C20 132°; O3 on C4 axial; C10 on C9 equatorial	0.95
4	C1-C2-O3-C4 -83°; C2-O3-C4-C5 157°; N14-C15-O16-C17 84°; C15-O16-C17-O18 4°; O16-C17-C19-C20 134°; O3 on C4 equatorial; C10 on C9 axial	1.01
5	C1-C2-O3-C4 85°; C2-O3-C4-C5 86°; N14-C15-O16-C17 -93°; C15-O16-C17-O18 1°; O16-C17-C19-C20 133°; O3 on C4 equatorial; C10 on C9 axial	1.47